Conformers (calculated, gas phase, atoms numbered as in the SMILES, hydrogens last, machine-learned potential, ±0.4 kJ/mol)

**N#C[C@](N)(CS)OC(F)(F)F**

conformer: shape | ΔE (kJ/mol)
1: C2-C3-N4-H12 -176°; C2-C3-C5-S6 171°; C3-C5-S6-H16 76°; C2-C3-O7-C8 70°; C3-O7-C8-F9 -161° | 0.0
2: C2-C3-N4-H12 -179°; C2-C3-C5-S6 175°; C3-C5-S6-H16 -91°; C2-C3-O7-C8 -46°; C3-O7-C8-F9 -158° | 2.2
3: C2-C3-N4-H12 44°; C2-C3-C5-S6 66°; C3-C5-S6-H16 -68°; C2-C3-O7-C8 -47°; C3-O7-C8-F9 -37° | 3.6
4: C2-C3-N4-H12 57°; C2-C3-C5-S6 -57°; C3-C5-S6-H16 -68°; C2-C3-O7-C8 -42°; C3-O7-C8-F9 81° | 4.8
5: C2-C3-N4-H12 59°; C2-C3-C5-S6 175°; C3-C5-S6-H16 -90°; C2-C3-O7-C8 34°; C3-O7-C8-F9 165° | 7.0

**N#C[C@](N)(CS)c1ccc(F)cc1**

1: C2-C3-N4-H14 -56°; C2-C3-C5-S6 64°; C3-C5-S6-H18 85°; C2-C3-C7-C8 -161° | 0.0
2: C2-C3-N4-H14 66°; C2-C3-C5-S6 -59°; C3-C5-S6-H18 70°; C2-C3-C7-C8 -169° | 1.6
3: C2-C3-N4-H14 65°; C2-C3-C5-S6 -177°; C3-C5-S6-H18 -58°; C2-C3-C7-C8 36° | 5.5
4: C2-C3-N4-H14 -170°; C2-C3-C5-S6 177°; C3-C5-S6-H18 69°; C2-C3-C7-C8 43° | 6.3

**N#C[C@](N)(CS)c1ccncc1**

1: C2-C3-N4-H13 -63°; C2-C3-C5-S6 64°; C3-C5-S6-H17 -69°; C2-C3-C7-C8 22° | 0.0
2: C2-C3-N4-H13 62°; C2-C3-C5-S6 64°; C3-C5-S6-H17 85°; C2-C3-C7-C8 -159° | 5.9
3: C2-C3-N4-H13 65°; C2-C3-C5-S6 -58°; C3-C5-S6-H17 71°; C2-C3-C7-C8 15° | 7.6
4: C2-C3-N4-H13 -55°; C2-C3-C5-S6 -59°; C3-C5-S6-H17 -71°; C2-C3-C7-C8 15° | 8.3
5: C2-C3-N4-H13 -53°; C2-C3-C5-S6 -177°; C3-C5-S6-H17 -57°; C2-C3-C7-C8 37° | 11.4